# Computed reaction thermochemistry (isolated molecules, 298.15 K, machine-learned potential, ±0.02 eV)

reaction	type	reaction enthalpy (eV)
O=C(CB(O)O)NO + ClCl -> O=C(NO)C(Cl)B(O)O + Cl	chlorination of a saturated carbon	-1.185
O=C(CB(O)O)NO + O -> NO + O=C(O)CB(O)O	hydrolysis of the C(=O)-N bond	0.041
O=C(CB(O)O)NO + C -> CCB(O)O + O=CNO	exchange of groups with methane	0.599
O=C(CB(O)O)NO + C -> CB(O)O + CC(=O)NO	exchange of groups with methane	0.177
O=C(CC(F)F)NO + C -> CCC(F)F + O=CNO	exchange of groups with methane	0.323
O=C(CC(F)F)NO + ClCl -> O=C(CC(F)(F)Cl)NO + Cl	chlorination of a saturated carbon	-1.210
O=C(CC(F)F)NO + O -> NO + O=C(O)CC(F)F	hydrolysis of the C(=O)-N bond	0.137
O=C(CC(F)F)NO + C -> CCC(=O)NO + FCF	exchange of groups with methane	0.331
O=C(CC1CC1)NO + [H][H] -> CCCCC(=O)NO	opening of the three-membered ring with hydrogen	-1.602
O=C(CC1CC1)NO + ClCl -> O=C(CC1CC1Cl)NO + Cl	chlorination of a saturated carbon	-1.269
O=C(CC1CC1)NO + C -> CCC1CC1 + O=CNO	exchange of groups with methane	0.409
O=C(CC1CC1)NO + ClCl -> O=C(CC1(Cl)CC1)NO + Cl	chlorination of a saturated carbon	-1.309
O=C(CCCO)NO -> O=CCCC(=O)NO + [H][H]	loss of hydrogen from the alcohol	0.711
O=C(CCCO)NO + C -> CCCC(=O)NO + CO	exchange of groups with methane	0.313
O=C(CCCO)NO + ClCl -> O=C(NO)C(Cl)CCO + Cl	chlorination of a saturated carbon	-1.215
O=C(CCCO)NO + O -> NO + O=C(O)CCCO	hydrolysis of the C(=O)-N bond	0.143
O=C(CF)NO + C -> CCF + O=CNO	exchange of groups with methane	0.264
O=C(CF)NO + O -> NO + O=C(O)CF	hydrolysis of the C(=O)-N bond	0.230
O=C(CF)NO + ClCl -> O=C(NO)C(F)Cl + Cl	chlorination of a saturated carbon	-1.135
O=C(CF)NO + C -> CC(=O)NO + CF	exchange of groups with methane	0.111
O=C(C[N+](=O)[O-])NO + 3 [H][H] -> NCC(=O)NO + 2 O	reduction of the nitro group with hydrogen	-4.748
O=C(C[N+](=O)[O-])NO + C -> CC[N+](=O)[O-] + O=CNO	exchange of groups with methane	0.170
O=C(C[N+](=O)[O-])NO + ClCl -> O=C(NO)C(Cl)[N+](=O)[O-] + Cl	chlorination of a saturated carbon	-0.909
O=C(C[N+](=O)[O-])NO + C -> CC(=O)NO + C[N+](=O)[O-]	exchange of groups with methane	-0.058